## Conformers (calculated, gas phase, atoms numbered as in the SMILES, hydrogens last, machine-learned potential, ±0.4 kJ/mol)

### N#Cc1ccc([C@@H]2C=CCC2)cc1

| conformer | shape | ΔE (kJ/mol) |
| --- | --- | --- |
| 1 | C5-C6-C7-C8 -135° | 0.00 |
| 2 | C5-C6-C7-C8 41° | 1.12 |

### O/N=C/[C@@H]1CC[C@]2(Cl)CS[C@@H]2[C@@H]1NO

| conformer | shape | ΔE (kJ/mol) |
| --- | --- | --- |
| 1 | H15-O1-N2-C3 180°; N2-C3-C4-C5 -112°; C11-C12-N13-O14 72°; C12-N13-O14-H27 -125° | 0.00 |
| 2 | H15-O1-N2-C3 -179°; N2-C3-C4-C5 -24°; C11-C12-N13-O14 68°; C12-N13-O14-H27 -124° | 3.28 |
| 3 | H15-O1-N2-C3 -179°; N2-C3-C4-C5 -160°; C11-C12-N13-O14 -180°; C12-N13-O14-H27 75°; hydrogen bond O14-H···N2 2.06 Å | 5.42 |
| 4 | H15-O1-N2-C3 179°; N2-C3-C4-C5 139°; C11-C12-N13-O14 174°; C12-N13-O14-H27 -125°; C3 on C4 axial; Cl8 on C7 axial; C9 on C7 equatorial; S10 on C11 axial; N13 on C12 equatorial; hydrogen bond N13-H···N2 2.15 Å | 6.79 |

### O/N=C/[C@@H]1CC[C@]2(Cl)CS[C@H]2[C@@H]1NO

| conformer | shape | ΔE (kJ/mol) |
| --- | --- | --- |
| 1 | H15-O1-N2-C3 178°; N2-C3-C4-C5 20°; C11-C12-N13-O14 -168°; C12-N13-O14-H27 -124°; C3 on C4 axial; Cl8 on C7 axial; C9 on C7 equatorial; S10 on C11 equatorial; N13 on C12 equatorial | 0.00 |
| 2 | H15-O1-N2-C3 -179°; N2-C3-C4-C5 117°; C11-C12-N13-O14 -175°; C12-N13-O14-H27 -124°; C3 on C4 axial; Cl8 on C7 axial; C9 on C7 equatorial; S10 on C11 equatorial; N13 on C12 equatorial; hydrogen bond N13-H···N2 2.22 Å | 1.72 |
| 3 | H15-O1-N2-C3 180°; N2-C3-C4-C5 0°; C11-C12-N13-O14 73°; C12-N13-O14-H27 -123°; C3 on C4 axial; Cl8 on C7 axial; C9 on C7 equatorial; S10 on C11 equatorial; N13 on C12 equatorial | 2.66 |
| 4 | H15-O1-N2-C3 179°; N2-C3-C4-C5 -112°; C11-C12-N13-O14 77°; C12-N13-O14-H27 -125°; C3 on C4 axial; Cl8 on C7 axial; C9 on C7 equatorial; S10 on C11 equatorial; N13 on C12 equatorial | 4.76 |

### O/N=C/[C@@H]1CC[C@]2(Cl)CS[C@H]2[C@H]1NO

| conformer | shape | ΔE (kJ/mol) |
| --- | --- | --- |
| 1 | H15-O1-N2-C3 178°; N2-C3-C4-C5 6°; C11-C12-N13-O14 178°; C12-N13-O14-H27 125°; C3 on C4 axial; Cl8 on C7 axial; C9 on C7 equatorial; S10 on C11 equatorial; N13 on C12 axial | 0.00 |
| 2 | H15-O1-N2-C3 180°; N2-C3-C4-C5 2°; C11-C12-N13-O14 -66°; C12-N13-O14-H27 103°; C3 on C4 axial; Cl8 on C7 axial; C9 on C7 equatorial; S10 on C11 equatorial; N13 on C12 axial | 4.46 |
| 3 | H15-O1-N2-C3 180°; N2-C3-C4-C5 -1°; C11-C12-N13-O14 -67°; C12-N13-O14-H27 -122° | 5.38 |
| 4 | H15-O1-N2-C3 -179°; N2-C3-C4-C5 -128°; C11-C12-N13-O14 -78°; C12-N13-O14-H27 118° | 10.38 |
| 5 | H15-O1-N2-C3 179°; N2-C3-C4-C5 9°; C11-C12-N13-O14 175°; C12-N13-O14-H27 125° | 11.25 |

### COC(=O)CC(=S)CF

| conformer | shape | ΔE (kJ/mol) |
| --- | --- | --- |
| 1 | C1-O2-C3-O4 0°; O2-C3-C5-C6 171°; C3-C5-C6-S7 119°; C5-C6-C8-F9 -22° | 0.00 |
| 2 | C1-O2-C3-O4 0°; O2-C3-C5-C6 177°; C3-C5-C6-S7 116°; C5-C6-C8-F9 -23° | 0.04 |
| 3 | C1-O2-C3-O4 -1°; O2-C3-C5-C6 -18°; C3-C5-C6-S7 120°; C5-C6-C8-F9 -9° | 4.13 |
| 4 | C1-O2-C3-O4 0°; O2-C3-C5-C6 159°; C3-C5-C6-S7 -105°; C5-C6-C8-F9 179° | 9.16 |

### CC(C)C[C@@H](N)C#N

| conformer | shape | ΔE (kJ/mol) |
| --- | --- | --- |
| 1 | C1-C2-C4-C5 60°; C2-C4-C5-N6 58°; C4-C5-N6-H19 180° | 0.00 |
| 2 | C1-C2-C4-C5 177°; C2-C4-C5-N6 -51°; C4-C5-N6-H19 -174° | 5.14 |
| 3 | C1-C2-C4-C5 63°; C2-C4-C5-N6 158°; C4-C5-N6-H19 177° | 5.41 |
| 4 | C1-C2-C4-C5 177°; C2-C4-C5-N6 -179°; C4-C5-N6-H19 57° | 6.03 |
| 5 | C1-C2-C4-C5 169°; C2-C4-C5-N6 77°; C4-C5-N6-H19 179° | 7.69 |